## Acidities of COCNN(CCc1ccnnc1)COC(=O)c1nnc(NO)s1, computed (isolated molecules, 298.15 K, machine-learned potential, ±0.03 eV)

ion formed	atom	deprotonation enthalpy (eV)
COCNN(CCc1ccnnc1)COC(=O)c1nnc([N-]O)s1	N	13.966
COCNN(CCc1ccnnc1)COC(=O)c1nnc(N[O-])s1	O	14.287
COC[N-]N(CCc1ccnnc1)COC(=O)c1nnc(NO)s1	N	15.711